Computed effects of one substituent (gas phase, 298.15 K, ±0.6 kcal/mol)

Bond dissociation enthalpy

substituent,molecule,product,bond dissociation enthalpy (kcal/mol)
dimethylamino,CN(C)c1cccc(C(=O)OCBr)c1,CN(C)c1[c]ccc(C(=O)OCBr)c1 + [H],111.4
methylthio,CSc1cccc(C(=O)OCBr)c1,CSc1[c]ccc(C(=O)OCBr)c1 + [H],112.3
aminomethyl,NCc1cccc(C(=O)OCBr)c1,NCc1[c]ccc(C(=O)OCBr)c1 + [H],112.7
ethyl,CCc1cccc(C(=O)OCBr)c1,CCc1[c]ccc(C(=O)OCBr)c1 + [H],112.7
phenyl,O=C(OCBr)c1cccc(-c2ccccc2)c1,O=C(OCBr)c1cc[c]c(-c2ccccc2)c1 + [H],112.7
cyclopropyl,O=C(OCBr)c1cccc(C2CC2)c1,O=C(OCBr)c1cc[c]c(C2CC2)c1 + [H],113.1
ethynyl,C#Cc1cccc(C(=O)OCBr)c1,C#Cc1[c]ccc(C(=O)OCBr)c1 + [H],114.2
trifluoromethyl,O=C(OCBr)c1cccc(C(F)(F)F)c1,O=C(OCBr)c1cc[c]c(C(F)(F)F)c1 + [H],114.5
methylsulfonyl,CS(=O)(=O)c1cccc(C(=O)OCBr)c1,CS(=O)(=O)c1[c]ccc(C(=O)OCBr)c1 + [H],114.7
cyano,N#Cc1cccc(C(=O)OCBr)c1,N#Cc1[c]ccc(C(=O)OCBr)c1 + [H],114.8
methoxycarbonyl,COC(=O)c1cccc(C(=O)OCBr)c1,COC(=O)c1[c]ccc(C(=O)OCBr)c1 + [H],115.1
fluoro,O=C(OCBr)c1cccc(F)c1,O=C(OCBr)c1cc[c]c(F)c1 + [H],115.5

Proton affinity

substituent,molecule,product,proton affinity (kcal/mol)
nitro,CS(=O)(=O)CNC(=O)NC[N+](=O)[O-],CS(=O)(=O)CNC(=[OH+])NC[N+](=O)[O-],205.2
trifluoromethyl,CS(=O)(=O)CNC(=O)NCC(F)(F)F,CS(=O)(=O)CNC(=[OH+])NCC(F)(F)F,210.0
fluoro,CS(=O)(=O)CNC(=O)NCF,CS(=O)(=O)CNC(=[OH+])NCF,211.8
carboxy,CS(=O)(=O)CNC(=O)NCC(=O)O,CS(=O)(=O)CNC(=[OH+])NCC(=O)O,213.6
formyl,CS(=O)(=O)CNC(=O)NCC=O,CS(=O)(=O)CNC(=[OH+])NCC=O,215.0
acetyl,CC(=O)CNC(=O)NCS(C)(=O)=O,CC(=O)CNC(=[OH+])NCS(C)(=O)=O,215.3
hydroxymethyl,CS(=O)(=O)CNC(=O)NCCO,CS(=O)(=O)CNC(=[OH+])NCCO,217.1
benzyl,CS(=O)(=O)CNC(=O)NCCc1ccccc1,CS(=O)(=O)CNC(=[OH+])NCCc1ccccc1,217.1
methyl,CCNC(=O)NCS(C)(=O)=O,CCNC(=[OH+])NCS(C)(=O)=O,217.9
methoxy,COCNC(=O)NCS(C)(=O)=O,COCNC(=[OH+])NCS(C)(=O)=O,219.0
vinyl,C=CCNC(=O)NCS(C)(=O)=O,C=CCNC(=[OH+])NCS(C)(=O)=O,219.9
carbamoyl,CS(=O)(=O)CNC(=O)NCC(N)=O,CS(=O)(=O)CNC(=[OH+])NCC(N)=O,224.4